Enthalpies of isomers (computed, gas phase, 298.15 K):

C9H10N2S (±0.01 eV)

isomer: enthalpy above the lowest of these (eV)
- Nc1ccc(/N=C\C=C\S)cc1: 0.187
- Nc1ccc(/N=C\C=C/S)cc1: 0.223
- Nc1ccc(/N=C/C=C\S)cc1: 0.000
- Nc1ccc(/N=C/C=C/S)cc1: 0.071

C14H18 (±0.03 eV)

- C=C(/C=C/C(C)C)c1ccc(C)cc1: 0.000
- C=C(/C=C/Cc1ccccc1)C(C)C: 0.170
- CC(C)(C)C#CCCc1ccccc1: 0.648
- C=C[C@@H](C)C[C@H](C=C)c1ccccc1: 0.416